**Conformers (computed, gas phase, atoms numbered as in the SMILES, hydrogens last, machine-learned potential, ±0.4 kJ/mol)**

CO[C@](O)([SiH3])CN(C)C:

| conformer | shape | relative energy (kJ/mol) |
| --- | --- | --- |
| 1 | C1-O2-C3-O4 61°; O2-C3-O4-H13 84°; O2-C3-C6-N7 -77°; C3-C6-N7-C8 -146°; hydrogen bond O4-H···N7 2.01 Å | 0.0 |
| 2 | C1-O2-C3-O4 -61°; O2-C3-O4-H13 -60°; O2-C3-C6-N7 78°; C3-C6-N7-C8 157° | 6.8 |
| 3 | C1-O2-C3-O4 -65°; O2-C3-O4-H13 -59°; O2-C3-C6-N7 151°; C3-C6-N7-C8 80° | 9.9 |
| 4 | C1-O2-C3-O4 62°; O2-C3-O4-H13 97°; O2-C3-C6-N7 -124°; C3-C6-N7-C8 -86°; hydrogen bond O4-H···N7 1.94 Å | 12.2 |
| 5 | C1-O2-C3-O4 -46°; O2-C3-O4-H13 115°; O2-C3-C6-N7 -136°; C3-C6-N7-C8 153°; hydrogen bond O4-H···N7 1.92 Å | 15.9 |

CC[C@](N)(C#N)N(C)C:

| conformer | shape | relative energy (kJ/mol) |
| --- | --- | --- |
| 1 | C1-C2-C3-N4 -66°; C2-C3-N4-H15 -165°; C2-C3-N7-C8 179° | 0.0 |
| 2 | C1-C2-C3-N4 52°; C2-C3-N4-H15 -62°; C2-C3-N7-C8 51° | 0.6 |
| 3 | C1-C2-C3-N4 61°; C2-C3-N4-H15 -60°; C2-C3-N7-C8 69° | 1.8 |
| 4 | C1-C2-C3-N4 -66°; C2-C3-N4-H15 -47°; C2-C3-N7-C8 -174° | 3.3 |
| 5 | C1-C2-C3-N4 67°; C2-C3-N4-H15 -48°; C2-C3-N7-C8 -55° | 3.3 |

N[C@H](S)C(=O)OCCl:

| conformer | shape | relative energy (kJ/mol) |
| --- | --- | --- |
| 1 | H9-N1-C2-S3 -47°; N1-C2-S3-H12 -64°; N1-C2-C4-O5 37°; C2-C4-O6-C7 -173°; C4-O6-C7-Cl8 83° | 0.0 |
| 2 | H9-N1-C2-S3 72°; N1-C2-S3-H12 171°; N1-C2-C4-O5 24°; C2-C4-O6-C7 -175°; C4-O6-C7-Cl8 175° | 10.4 |